Reaction enthalpies from bond strengths, computed (gas phase, 298.15 K, bond dissociation enthalpies in kcal/mol, from a machine-learned potential, ±0.5 kcal/mol)

C#Cc1cncc(CO)c1 + [H][H] → O + C#Cc1cncc(C)c1; broken O-C in C#Cc1cncc(CO)c1 81.4, H-H in [H][H] 104.1; formed O-H in O 118.6, C-H in C#Cc1cncc(C)c1 90.1; ΔH 185.5 - 208.7 = -23.2 kcal/mol